**Reaction enthalpies from bond strengths (calculated, gas phase, 298.15 K, bond dissociation enthalpies in kJ/mol, from a machine-learned potential, ±2 kJ/mol)**

CC(C)(C)c1cc(F)on1 + chlorine (ClCl) -> hydrogen chloride (Cl) + CC(C)(C)c1noc(F)c1Cl; broken H-C in CC(C)(C)c1cc(F)on1 512, Cl-Cl in chlorine (ClCl) 242; formed H-Cl in hydrogen chloride (Cl) 431, C-Cl in CC(C)(C)c1noc(F)c1Cl 423; ΔH 754 - 854 = -100 kJ/mol

CC(C)(C)c1cc(N)on1 + hydrogen ([H][H]) -> Nc1ccno1 + isobutane (CC(C)C); broken C-C in CC(C)(C)c1cc(N)on1 437, H-H in hydrogen ([H][H]) 435; formed C-H in Nc1ccno1 485, C-H in isobutane (CC(C)C) 405; ΔH 872 - 890 = -18 kJ/mol

CC(C)(C)c1cc(O)no1 + methane (C) -> Cc1cc(O)no1 + isobutane (CC(C)C); broken C-C in CC(C)(C)c1cc(O)no1 457, C-H in methane (C) 438; formed C-C in Cc1cc(O)no1 471, C-H in isobutane (CC(C)C) 405; ΔH 895 - 876 = 19 kJ/mol

CC(C)c1cc(C(=O)O)no1 + hydrogen sulfide (S) -> CC(C)c1cc(S)no1 + formic acid (O=CO); broken C-C in CC(C)c1cc(C(=O)O)no1 449, S-H in hydrogen sulfide (S) 380; formed C-S in CC(C)c1cc(S)no1 384, C-H in formic acid (O=CO) 412; ΔH 829 - 796 = 33 kJ/mol